Reaction energies, calculated (gas phase, 298.15 K, machine-learned potential, ±3 kJ/mol)

reaction: ΔH (kJ/mol); Gibbs energy of reaction (kJ/mol); log10 K
- CS(=O)C1C2CCCC21 + ClCl -> O=S(CCl)C1C2CCCC21 + Cl: -107.4; -104.9; 18.4
- CS(=O)C1C2CCCC21 + [H][H] -> CS(=O)CC1CCCC1: -133.5; -103.9; 18.2
- CS(=O)C1C2CCCC21 + ClCl -> CS(=O)C1C2CCC(Cl)C21 + Cl: -132.5; -130.2; 22.8
- CS(=O)C1C2CCCC21 + [H][H] -> CS(=O)C1CCCCC1: -157.4; -121.7; 21.3